Molecules relaxed and distorted, computed positions (Å). Atoms in the order of the SMILES, hydrogens last

C#C/C=C/OCCc1ccccc1:

246.8 kcal/mol higher:
C1: at (0.595, -5.616, -1.589)
C2: at (0.691, -4.443, -1.584)
C3: at (0.790, -3.000, -1.088)
C4: at (1.587, -2.453, -1.686)
O5: at (1.628, -1.037, -1.322)
C6: at (0.644, -0.496, -0.569)
C7: at (0.827, 0.994, -0.387)
C8: at (-0.009, 1.828, 0.444)
C9: at (-1.107, 2.154, -0.157)
C10: at (-2.243, 2.875, 0.610)
C11: at (-2.115, 2.823, 1.915)
C12: at (-1.022, 2.319, 2.679)
C13: at (0.209, 1.740, 2.100)
H14: at (0.877, -6.678, -2.001)
H15: at (-0.214, -2.742, -0.530)
H16: at (2.478, -2.752, -2.212)
H17: at (-0.315, -0.535, -0.944)
H18: at (0.747, -0.819, 0.380)
H19: at (1.114, 1.429, -1.425)
H20: at (2.093, 1.103, 0.087)
H21: at (-1.516, 2.302, -1.371)
H22: at (-3.045, 3.180, 0.147)
H23: at (-2.823, 3.484, 2.748)
H24: at (-0.871, 2.411, 3.639)
H25: at (0.860, 1.360, 2.489)

Relaxed:
C1: at (0.668, -5.696, -1.747)
C2: at (0.667, -4.519, -1.473)
C3: at (0.641, -3.138, -1.133)
C4: at (1.614, -2.313, -1.557)
O5: at (1.723, -0.994, -1.316)
C6: at (0.692, -0.405, -0.534)
C7: at (1.007, 1.070, -0.390)
C8: at (-0.048, 1.754, 0.437)
C9: at (-1.189, 2.285, -0.163)
C10: at (-2.186, 2.878, 0.603)
C11: at (-2.055, 2.945, 1.985)
C12: at (-0.923, 2.416, 2.595)
C13: at (0.072, 1.825, 1.824)
H14: at (0.677, -6.729, -1.991)
H15: at (-0.181, -2.786, -0.529)
H16: at (2.434, -2.673, -2.160)
H17: at (-0.273, -0.548, -1.029)
H18: at (0.650, -0.889, 0.445)
H19: at (1.063, 1.518, -1.382)
H20: at (1.985, 1.178, 0.077)
H21: at (-1.292, 2.240, -1.241)
H22: at (-3.061, 3.291, 0.122)
H23: at (-2.828, 3.408, 2.583)
H24: at (-0.812, 2.468, 3.669)
H25: at (0.956, 1.421, 2.302)

O=C(O)C(CCl)CCl:

Relaxed:
O1: at (-0.839, 0.712, -1.937)
C2: at (-0.571, 0.947, -0.790)
O3: at (-1.088, 1.986, -0.109)
C4: at (0.395, 0.148, 0.060)
C5: at (-0.233, -0.247, 1.387)
Cl6: at (-1.695, -1.242, 1.137)
C7: at (0.911, -1.027, -0.749)
Cl8: at (2.217, -1.865, 0.131)
H9: at (-1.693, 2.436, -0.712)
H10: at (1.231, 0.813, 0.297)
H11: at (0.463, -0.843, 1.969)
H12: at (-0.539, 0.628, 1.947)
H13: at (1.319, -0.694, -1.696)
H14: at (0.124, -1.752, -0.933)

3.8 kcal/mol higher:
O1: at (-0.822, 0.741, -1.931)
C2: at (-0.583, 0.951, -0.766)
O3: at (-1.113, 1.990, -0.061)
C4: at (0.409, 0.147, 0.023)
C5: at (-0.221, -0.253, 1.359)
Cl6: at (-1.706, -1.223, 1.121)
C7: at (0.897, -1.049, -0.726)
Cl8: at (2.234, -1.838, 0.099)
H9: at (-1.700, 2.432, -0.715)
H10: at (1.260, 0.833, 0.299)
H11: at (0.480, -0.866, 1.979)
H12: at (-0.549, 0.638, 1.964)
H13: at (1.299, -0.691, -1.677)
H14: at (0.103, -1.772, -0.923)

CS/C=C/P:

Relaxed:
C1: at (0.372, -1.356, 2.210)
S2: at (1.239, -0.948, 0.684)
C3: at (0.042, 0.059, -0.086)
C4: at (0.184, 0.588, -1.308)
P5: at (-1.143, 1.627, -1.975)
H6: at (1.038, -1.995, 2.782)
H7: at (0.159, -0.459, 2.784)
H8: at (-0.546, -1.898, 1.999)
H9: at (-0.853, 0.253, 0.496)
H10: at (1.082, 0.387, -1.882)
H11: at (-0.349, 2.699, -2.442)
H12: at (-1.227, 1.041, -3.260)

161.9 kcal/mol higher:
C1: at (0.328, -1.222, 2.312)
S2: at (1.133, -0.989, 0.538)
C3: at (-0.064, 0.135, -0.034)
C4: at (0.029, 0.663, -1.088)
P5: at (-1.125, 1.595, -1.913)
H6: at (1.009, -1.979, 2.698)
H7: at (0.168, -0.499, 2.645)
H8: at (-0.463, -1.983, 2.046)
H9: at (-0.690, 0.380, 0.535)
H10: at (1.208, 0.398, -2.057)
H11: at (-0.262, 2.723, -2.425)
H12: at (-1.170, 1.175, -3.141)

C=C[C@H](CO)N/C=C/c1ccccc1:

45.5 kcal/mol higher:
C1: at (1.598, 1.439, -2.029)
C2: at (0.562, 2.234, -1.565)
C3: at (0.181, 2.538, -0.105)
C4: at (0.610, 3.857, 0.303)
O5: at (2.069, 4.093, 0.388)
N6: at (0.909, 1.547, 0.851)
C7: at (0.515, 0.235, 0.841)
C8: at (-0.444, -0.464, 0.112)
C9: at (-0.860, -1.844, 0.257)
C10: at (-1.576, -2.426, -0.671)
C11: at (-1.881, -3.779, -0.589)
C12: at (-1.544, -4.518, 0.506)
C13: at (-0.944, -3.855, 1.591)
C14: at (-0.556, -2.514, 1.502)
H15: at (2.123, 0.890, -1.358)
H16: at (1.823, 1.416, -3.002)
H17: at (0.021, 2.857, -2.292)
H18: at (-0.796, 2.400, 0.039)
H19: at (0.244, 4.032, 1.407)
H20: at (0.195, 4.654, -0.265)
H21: at (2.428, 3.773, -0.512)
H22: at (1.805, 1.766, 1.129)
H23: at (1.088, -0.303, 1.553)
H24: at (-0.984, 0.167, -0.639)
H25: at (-1.726, -1.895, -1.619)
H26: at (-2.396, -4.292, -1.474)
H27: at (-1.838, -5.563, 0.553)
H28: at (-0.750, -4.430, 2.451)
H29: at (-0.107, -2.077, 2.269)

Relaxed:
C1: at (1.602, 1.505, -1.978)
C2: at (0.622, 2.289, -1.532)
C3: at (0.249, 2.470, -0.080)
C4: at (0.652, 3.875, 0.365)
O5: at (2.062, 4.018, 0.398)
N6: at (0.850, 1.532, 0.830)
C7: at (0.503, 0.204, 0.874)
C8: at (-0.472, -0.393, 0.163)
C9: at (-0.847, -1.799, 0.317)
C10: at (-1.513, -2.448, -0.729)
C11: at (-1.865, -3.789, -0.640)
C12: at (-1.562, -4.517, 0.505)
C13: at (-0.914, -3.883, 1.561)
C14: at (-0.570, -2.541, 1.473)
H15: at (2.170, 0.884, -1.299)
H16: at (1.833, 1.443, -3.031)
H17: at (0.045, 2.882, -2.236)
H18: at (-0.838, 2.391, 0.013)
H19: at (0.308, 4.048, 1.382)
H20: at (0.194, 4.617, -0.294)
H21: at (2.390, 3.839, -0.488)
H22: at (1.761, 1.789, 1.168)
H23: at (1.085, -0.368, 1.586)
H24: at (-0.991, 0.161, -0.608)
H25: at (-1.745, -1.890, -1.628)
H26: at (-2.375, -4.264, -1.465)
H27: at (-1.836, -5.559, 0.580)
H28: at (-0.689, -4.433, 2.465)
H29: at (-0.102, -2.059, 2.321)